Computed conformers (isolated molecules, atoms numbered as in the SMILES, hydrogens last, ±0.004 eV):

C(=C/[C@@H]1NCCS1)/c1cc2c(cn1)CCCO2:

conformer,shape,ΔE (eV)
1,C1-C2-C3-N4 -164°; C2-C1-C8-C9 176°,0.000
2,C1-C2-C3-N4 -139°; C2-C1-C8-C9 169°,0.013
3,C1-C2-C3-N4 -98°; C2-C1-C8-C9 34°,0.020
4,C1-C2-C3-N4 67°; C2-C1-C8-C9 148°; hydrogen bond N4-H···N13 2.06 Å,0.032
5,C1-C2-C3-N4 -93°; C2-C1-C8-C9 -155°,0.062

C(=C\[C@@H]1NCCS1)/c1cc2c(cn1)CCCO2:

conformer,shape,ΔE (eV)
1,C1-C2-C3-N4 -127°; C2-C1-C8-C9 -179°,0.000
2,C1-C2-C3-N4 -11°; C2-C1-C8-C9 -179°,0.026
3,C1-C2-C3-N4 121°; C2-C1-C8-C9 -178°,0.028
4,C1-C2-C3-N4 -12°; C2-C1-C8-C9 -17°,0.067
5,C1-C2-C3-N4 -13°; C2-C1-C8-C9 -17°,0.078